**Effects of one substituent (calculated, gas phase, 298.15 K, machine-learned potential, ±0.5 kcal/mol)**

**Bond dissociation enthalpy**

| substituent | molecule | product | bond dissociation enthalpy (kcal/mol) |
| --- | --- | --- | --- |
| methoxy | COc1nc(C(C)C)c[nH]1 | COC1=NC(C(C)C)=C[N]1 + [H] | 85.7 |
| methyl | Cc1nc(C(C)C)c[nH]1 | CC1=NC(C(C)C)=C[N]1 + [H] | 91.1 |
| isopropyl | CC(C)c1c[nH]c(C(C)C)n1 | CC(C)C1=C[N]C(C(C)C)=N1 + [H] | 91.4 |
| methoxycarbonyl | COC(=O)c1nc(C(C)C)c[nH]1 | COC(=O)C1=NC(C(C)C)=C[N]1 + [H] | 99.5 |
| carbamoyl | CC(C)c1c[nH]c(C(N)=O)n1 | CC(C)C1=C[N]C(C(N)=O)=N1 + [H] | 100.3 |

| substituent | molecule | product | bond dissociation enthalpy (kcal/mol) |
| --- | --- | --- | --- |
| mercapto | NC(S)C(=O)OCS | [NH2] + O=C([CH]S)OCS | 71.2 |
| methoxy | COCOC(=O)C(N)S | COCOC(=O)[CH]S + [NH2] | 71.6 |
| hydroxy | NC(S)C(=O)OCO | [NH2] + O=C([CH]S)OCO | 71.8 |
| trifluoromethyl | NC(S)C(=O)OCC(F)(F)F | [NH2] + O=C([CH]S)OCC(F)(F)F | 71.8 |
| H | COC(=O)C(N)S | COC(=O)[CH]S + [NH2] | 72.5 |

**Deprotonation enthalpy**

| substituent | molecule | product | deprotonation enthalpy (kcal/mol) |
| --- | --- | --- | --- |
| methylsulfonyl | CCCC(N)CS(C)(=O)=O | CCCC([NH-])CS(C)(=O)=O | 375.4 |
| hydroxymethyl | CCCC(N)CCO | CCCC([NH-])CCO | 377.8 |
| acetyl | CCCC(N)CC(C)=O | CCCC([NH-])CC(C)=O | 384.1 |
| dimethylamino | CCCC(N)CN(C)C | CCCC([NH-])CN(C)C | 393.1 |
| H | CCCC(C)N | CCCC(C)[NH-] | 393.5 |